Bond lengths and angles (computed, gas phase, atoms numbered as in the SMILES, hydrogens last)

C=CO[C@@H](C=C)C1CC1:

bond: length (Å)
- C1=C2: 1.334
- C2-O3: 1.355
- O3-C4: 1.423
- C4-C5: 1.503
- C5=C6: 1.329
- C4-C7: 1.502
- C7-C8: 1.498
- C8-C9: 1.504
- C9-C7: 1.502

angle: value (degrees)
- C1-C2-O3: 128.4
- C2-O3-C4: 117.6
- O3-C4-C5: 112.7
- O3-C4-C7: 107.2
- C5-C4-C7: 110.7
- C4-C5-C6: 125.1
- C4-C7-C8: 118.9
- C4-C7-C9: 118.2
- C8-C7-C9: 60.2
- C7-C8-C9: 60.0
- C8-C9-C7: 59.8

C=CO[C@@H](C=C)CCl:

bond: length (Å)
- C1=C2: 1.332
- C2-O3: 1.358
- O3-C4: 1.414
- C4-C5: 1.504
- C5=C6: 1.330
- C4-C7: 1.516
- C7-Cl8: 1.780

angle: value (degrees)
- C1-C2-O3: 128.1
- C2-O3-C4: 117.5
- O3-C4-C5: 113.0
- O3-C4-C7: 106.4
- C5-C4-C7: 109.2
- C4-C5-C6: 124.5
- C4-C7-Cl8: 111.6

C=CO[C@@H](C=C)COC:

bond: length (Å)
- C1=C2: 1.332
- C2-O3: 1.357
- O3-C4: 1.419
- C4-C5: 1.500
- C5=C6: 1.330
- C4-C7: 1.521
- C7-O8: 1.407
- O8-C9: 1.409

angle: value (degrees)
- C1-C2-O3: 128.2
- C2-O3-C4: 117.6
- O3-C4-C5: 113.4
- O3-C4-C7: 104.9
- C5-C4-C7: 111.2
- C4-C5-C6: 124.6
- C4-C7-O8: 107.9
- C7-O8-C9: 111.4